Relaxed molecules, computed positions (Å). Atoms in the order of the SMILES, hydrogens last

C=C[C@H](N/C=C\CN)C1CC1

Bonds of each atom but hydrogen, with their lengths:
C1: C2 1.332, H12 1.081, H13 1.081
C2: C1 1.332, C3 1.505, H14 1.084
C3: C2 1.505, N4 1.437, C9 1.526, H15 1.095
N4: C3 1.437, C5 1.370, H16 1.009
C5: N4 1.370, C6 1.345, H17 1.084
C6: C5 1.345, C7 1.500, H18 1.079
C7: C6 1.500, N8 1.475, H19 1.095, H20 1.093
N8: C7 1.475, H21 1.011, H22 1.013
C9: C3 1.526, C10 1.499, C11 1.498, H23 1.083
C10: C9 1.499, C11 1.506, H24 1.081, H25 1.079
C11: C9 1.498, C10 1.506, H26 1.080, H27 1.080

Double bonds: C1=C2, C5=C6

Angles: C1–C2–C3 125°, C2–C3–N4 112°, C2–C3–C9 109°, N4–C3–C9 114°, C3–N4–C5 123°, N4–C5–C6 125°, C5–C6–C7 123°, C6–C7–N8 112°, C3–C9–C10 120°, C3–C9–C11 121°, C10–C9–C11 60°, C9–C10–C11 60°, C9–C11–C10 60°

Positions:
C1 -0.506 -2.332 1.901
C2 0.662 -1.694 1.845
C3 0.888 -0.337 1.235
N4 -0.289 0.154 0.573
C5 -0.635 1.480 0.569
C6 -1.444 2.070 -0.329
C7 -1.979 1.359 -1.537
N8 -2.588 0.064 -1.181
C9 2.119 -0.394 0.335
C10 1.989 -0.822 -1.096
C11 2.318 0.609 -0.760
H12 -1.411 -1.886 1.513
H13 -0.577 -3.315 2.344
H14 1.549 -2.171 2.245
H15 1.111 0.368 2.043
H16 -0.760 -0.428 -0.103
H17 -0.221 2.054 1.390
H18 -1.693 3.110 -0.184
H19 -1.160 1.136 -2.229
H20 -2.671 2.019 -2.066
H21 -3.005 -0.363 -1.997
H22 -3.334 0.218 -0.513
H23 3.013 -0.727 0.848
H24 0.995 -1.023 -1.471
H25 2.767 -1.443 -1.513
H26 3.322 0.958 -0.951
H27 1.537 1.340 -0.911

C=C(/C=C\CC#N)OC

Bonds of each atom but hydrogen, with their lengths:
C1: C2 1.344, H10 1.077, H11 1.076
C2: C1 1.344, C3 1.460, O8 1.358
C3: C2 1.460, C4 1.340, H12 1.082
C4: C3 1.340, C5 1.509, H13 1.082
C5: C4 1.509, C6 1.464, H14 1.090, H15 1.086
C6: C5 1.464, N7 1.156
N7: C6 1.156
O8: C2 1.358, C9 1.416
C9: O8 1.416, H16 1.085, H17 1.092, H18 1.091

Double bonds: C1=C2, C3=C4
Triple bond: C6#N7

Angles: C1–C2–C3 121°, C1–C2–O8 125°, C3–C2–O8 114°, C2–C3–C4 129°, C3–C4–C5 127°, C4–C5–C6 111°, C5–C6–N7 179°, C2–O8–C9 116°

Positions:
C1 -0.697 -2.352 -0.221
C2 -0.243 -1.090 -0.131
C3 1.088 -0.804 0.397
C4 1.672 0.382 0.617
C5 1.087 1.752 0.374
C6 1.774 2.768 1.174
N7 2.329 3.559 1.808
O8 -0.934 0.015 -0.514
C9 -2.229 -0.208 -1.041
H10 -0.059 -3.154 0.111
H11 -1.670 -2.604 -0.606
H12 1.664 -1.689 0.631
H13 2.683 0.369 1.002
H14 1.184 2.028 -0.676
H15 0.027 1.777 0.607
H16 -2.623 0.769 -1.302
H17 -2.180 -0.837 -1.932
H18 -2.874 -0.680 -0.299

CCc1cccc(OS(C)(=O)=O)c1

Bonds of each atom but hydrogen, with their lengths:
C1: C2 1.527, H14 1.091, H15 1.090, H16 1.089
C2: C1 1.527, C3 1.504, H17 1.091, H18 1.090
C3: C2 1.504, C4 1.395, C13 1.395
C4: C3 1.395, C5 1.391, H19 1.081
C5: C4 1.391, C6 1.390, H20 1.081
C6: C5 1.390, C7 1.386, H21 1.079
C7: C6 1.386, O8 1.401, C13 1.384
O8: C7 1.401, S9 1.598
S9: O8 1.598, C10 1.758, O11 1.418, O12 1.423
C10: S9 1.758, H22 1.086, H23 1.087, H24 1.085
O11: S9 1.418
O12: S9 1.423
C13: C3 1.395, C7 1.384, H25 1.079

Double bonds: S9=O11, S9=O12
Aromatic bonds: C3:C4, C3:C13, C4:C5, C5:C6, C6:C7, C7:C13

Angles: C1–C2–C3 112°, C2–C3–C4 121°, C2–C3–C13 120°, C4–C3–C13 119°, C3–C4–C5 121°, C4–C5–C6 120°, C5–C6–C7 118°, C6–C7–O8 117°, C6–C7–C13 122°, O8–C7–C13 120°, C7–O8–S9 119°, O8–S9–C10 102°, O8–S9–O11 104°, O8–S9–O12 110°, C10–S9–O11 110°, C10–S9–O12 109°, O11–S9–O12 121°, C3–C13–C7 119°

Positions:
C1 -1.958 -1.028 -2.388
C2 -2.591 -0.497 -1.104
C3 -1.590 0.246 -0.262
C4 -1.518 1.639 -0.285
C5 -0.556 2.316 0.457
C6 0.360 1.609 1.228
C7 0.281 0.225 1.239
O8 1.179 -0.464 2.065
S9 2.335 -1.337 1.390
C10 3.371 -0.094 0.702
O11 2.992 -1.953 2.485
O12 1.788 -2.110 0.328
C13 -0.679 -0.465 0.520
H14 -1.566 -0.208 -2.991
H15 -1.129 -1.698 -2.159
H16 -2.685 -1.576 -2.986
H17 -3.001 -1.329 -0.529
H18 -3.422 0.165 -1.346
H19 -2.225 2.196 -0.884
H20 -0.520 3.396 0.439
H21 1.109 2.109 1.823
H22 2.804 0.466 -0.036
H23 4.201 -0.613 0.229
H24 3.724 0.545 1.505
H25 -0.705 -1.543 0.562